**Calculated geometry and vibrations (isolated molecules, Å, at the energy minimum)**

CC(=O)[C@@H]1C[C@@H]2C[C@@H]2C[C@]1(B(O)O)N(C)C, C11H20BNO3

36
CC(=O)[C@@H]1C[C@@H]2C[C@@H]2C[C@]1(B(O)O)N(C)C C11H20BNO3
C 0.672 3.097 -0.165
C 1.316 1.794 0.213
O 2.212 1.777 1.040
C 0.918 0.513 -0.502
C 0.224 0.657 -1.862
C 0.266 -0.714 -2.504
C -0.976 -1.458 -2.900
C -0.262 -1.817 -1.623
C -0.841 -1.330 -0.314
C 0.146 -0.448 0.486
B 1.264 -1.358 1.198
O 1.050 -2.706 1.260
O 2.414 -0.860 1.708
N -0.533 0.363 1.531
C -0.734 -0.348 2.784
C -1.792 0.976 1.135
H 1.060 3.406 -1.138
H 0.921 3.851 0.574
H -0.406 3.002 -0.265
H 1.879 0.038 -0.725
H 0.745 1.384 -2.486
H -0.804 1.007 -1.760
H 1.161 -0.925 -3.074
H -0.906 -2.139 -3.734
H -1.924 -0.945 -2.809
H 0.283 -2.749 -1.597
H -1.736 -0.750 -0.538
H -1.157 -2.172 0.300
H 1.790 -3.146 1.687
H 2.495 0.103 1.581
H 0.219 -0.669 3.201
H -1.387 -1.226 2.681
H -1.195 0.331 3.501
H -2.029 1.770 1.844
H -1.717 1.418 0.145
H -2.636 0.273 1.126

Frequencies (harmonic, cm-1): 35, 87, 90, 104, 118, 137, 145, 172, 202, 212, 260, 271, 306, 309, 312, 327, 355, 366, 405, 427, 459, 477, 492, 539, 558, 580, 595, 639, 668, 697, 789, 812, 827, 865, 869, 885, 908, 944, 983, 986, 1012, 1026, 1035, 1041, 1055, 1070, 1074, 1102, 1116, 1123, 1133, 1144, 1152, 1180, 1200, 1220, 1236, 1253, 1263, 1277, 1294, 1305, 1327, 1332, 1377, 1392, 1397, 1414, 1429, 1432, 1444, 1464, 1473, 1483, 1488, 1494, 1498, 1505, 1510, 1516, 1528, 1735, 2962, 2966, 3015, 3046, 3050, 3062, 3069, 3073, 3091, 3108, 3117, 3127, 3132, 3138, 3159, 3172, 3181, 3226, 3533, 3842
Zero-point energy: 195.6 kcal/mol
Entropy at 298.15 K (vibrations below 60 cm^-1 counted as 60): 525.9 J/(mol K)
Rotational constants (GHz): 0.620, 0.537, 0.435

CCOc1c2ccccc2cn1[Si](C)(C)C, C13H19NOSi

35
CCOc1c2ccccc2cn1[Si](C)(C)C C13H19NOSi
C -3.585 -0.918 -0.623
C -2.359 -0.816 0.247
O -1.218 -0.729 -0.620
C -0.036 -0.636 0.046
C 0.635 -1.542 0.848
C 0.357 -2.869 1.276
C 1.263 -3.496 2.082
C 2.471 -2.846 2.493
C 2.772 -1.576 2.092
C 1.854 -0.888 1.249
C 1.864 0.366 0.665
N 0.698 0.516 -0.064
Si 0.255 1.902 -1.086
C 1.611 3.154 -0.860
C -1.368 2.595 -0.505
C 0.160 1.324 -2.846
H -4.476 -0.996 -0.002
H -3.526 -1.799 -1.259
H -3.681 -0.039 -1.258
H -2.388 0.073 0.882
H -2.256 -1.690 0.892
H -0.545 -3.377 0.960
H 1.076 -4.507 2.416
H 3.158 -3.382 3.133
H 3.692 -1.100 2.404
H 2.599 1.149 0.703
H 1.385 4.040 -1.455
H 1.705 3.468 0.180
H 2.575 2.770 -1.192
H -2.187 1.902 -0.695
H -1.342 2.813 0.563
H -1.587 3.525 -1.032
H -0.110 2.147 -3.510
H 1.121 0.926 -3.174
H -0.587 0.538 -2.949

Frequencies (harmonic, cm-1): 35, 59, 62, 84, 101, 115, 151, 161, 173, 183, 190, 204, 210, 212, 236, 249, 272, 281, 338, 377, 405, 436, 539, 567, 582, 614, 643, 650, 680, 684, 704, 709, 744, 756, 763, 780, 781, 816, 826, 840, 870, 872, 874, 915, 941, 959, 979, 1005, 1074, 1126, 1142, 1160, 1166, 1184, 1196, 1253, 1288, 1291, 1297, 1302, 1305, 1368, 1398, 1403, 1421, 1437, 1454, 1462, 1463, 1466, 1471, 1481, 1482, 1492, 1508, 1510, 1534, 1569, 1588, 1672, 3029, 3032, 3032, 3033, 3049, 3078, 3111, 3113, 3115, 3124, 3129, 3130, 3131, 3136, 3174, 3179, 3191, 3202, 3271
Zero-point energy: 182.8 kcal/mol
Entropy at 298.15 K (vibrations below 60 cm^-1 counted as 60): 566.5 J/(mol K)
Rotational constants (GHz): 0.680, 0.372, 0.265